**Computed bonds broken and formed (gas phase, 298.15 K, bond dissociation enthalpies in kJ/mol, from a machine-learned potential, ±3 kJ/mol)**

CC(C)(C)N1CCOC(O)C1 + [H][H] (hydrogen) -> C (methane) + CC(C)N1CCOC(O)C1
Broken: C-C in CC(C)(C)N1CCOC(O)C1 343.8, H-H in [H][H] (hydrogen) 435.4
Formed: C-H in C (methane) 438.0, C-H in CC(C)N1CCOC(O)C1 389.2
ΔH = 779.2 - 827.2 = -48.0 kJ/mol

CC(C)(C)N1CCOC(S(C)(=O)=O)C1 + C (methane) -> CC(C)(C)C (neopentane) + CS(=O)(=O)C1CNCCO1
Broken: C-N in CC(C)(C)N1CCOC(S(C)(=O)=O)C1 323.8, C-H in C (methane) 438.0
Formed: C-C in CC(C)(C)C (neopentane) 366.4, N-H in CS(=O)(=O)C1CNCCO1 400.4
ΔH = 761.8 - 766.8 = -5.0 kJ/mol

CC(C)(C)N1CCOC(c2ccccc2)C1 + [H][H] (hydrogen) -> c1ccccc1 (benzene) + CC(C)(C)N1CCOCC1
Broken: C-C in CC(C)(C)N1CCOC(c2ccccc2)C1 426.1, H-H in [H][H] (hydrogen) 435.4
Formed: C-H in c1ccccc1 (benzene) 471.0, C-H in CC(C)(C)N1CCOCC1 406.2
ΔH = 861.5 - 877.2 = -15.7 kJ/mol